## Isomers of C8H8N2S2, calculated (isolated molecules, 298.15 K, ±0.5 kcal/mol)

isomer: ΔH relative to the lowest isomer listed (kcal/mol)
C[C@H](S)c1ccc2nsnc2c1: 0.0
c1cnc2c(c1)S[C@H]1SCN[C@@H]21: 4.5